Bond dissociation enthalpy by substituent (calculated, isolated molecules, 298.15 K, ±2 kJ/mol)

substituent: molecule, product, bond dissociation enthalpy (kJ/mol)
- acetyl: COc1ccc(CCC(Cl)C(C)=O)cc1, COc1ccc(C[CH]C(Cl)C(C)=O)cc1 + [H], 411
- 4-pyridyl: COc1ccc(CCC(Cl)c2ccncc2)cc1, COc1ccc(C[CH]C(Cl)c2ccncc2)cc1 + [H], 413
- H: COc1ccc(CCCCl)cc1, COc1ccc(C[CH]CCl)cc1 + [H], 413
- ethynyl: C#CC(Cl)CCc1ccc(OC)cc1, C#CC(Cl)[CH]Cc1ccc(OC)cc1 + [H], 415
- ethyl: CCC(Cl)CCc1ccc(OC)cc1, CCC(Cl)[CH]Cc1ccc(OC)cc1 + [H], 415

- hydroxy: CC(C)(C)N1CCOC(O)C1, CC(C)(C)N1C[CH]OC(O)C1 + [H], 404
- acetyl: CC(=O)C1CN(C(C)(C)C)CCO1, CC(=O)C1CN(C(C)(C)C)C[CH]O1 + [H], 408
- hydroxymethyl: CC(C)(C)N1CCOC(CO)C1, CC(C)(C)N1C[CH]OC(CO)C1 + [H], 408
- chloro: CC(C)(C)N1CCOC(Cl)C1, CC(C)(C)N1C[CH]OC(Cl)C1 + [H], 414
- fluoro: CC(C)(C)N1CCOC(F)C1, CC(C)(C)N1C[CH]OC(F)C1 + [H], 414

- methylthio: CSCC#CCNC(C)=O, [CH2]SC + [C]#CCNC(C)=O, 490
- amino: CC(=O)NCC#CCN, [C]#CCNC(C)=O + [CH2]N, 490
- methoxy: COCC#CCNC(C)=O, [CH2]OC + [C]#CCNC(C)=O, 501
- trifluoromethyl: CC(=O)NCC#CCC(F)(F)F, [C]#CCNC(C)=O + [CH2]C(F)(F)F, 527
- hydroxymethyl: CC(=O)NCC#CCCO, [C]#CCNC(C)=O + [CH2]CO, 536